Calculated reaction thermochemistry (gas phase, 298.15 K, ±2 kJ/mol)

| reaction | type | ΔH (kJ/mol) | Gibbs energy of reaction (kJ/mol) |
| --- | --- | --- | --- |
| CCC(O)C(=O)OC + C (methane) → CCC(C)O + COC=O (methyl formate) | exchange of groups with methane | 39 | 30 |
| CCC(O)C(=O)OC → CCC(=O)C(=O)OC + [H][H] (hydrogen) | loss of hydrogen from the alcohol | 89 | 51 |
| CCC(O)C(=O)OC + ClCl (chlorine) → CCC(O)(Cl)C(=O)OC + Cl (hydrogen chloride) | chlorination of a saturated carbon | -135 | -131 |
| CCC(O)C(=O)OC → CC=CC(=O)OC + O (water) | loss of water | 36 | -12 |
| CC(=S)S(C)=O + ClCl (chlorine) → CS(=O)C(=S)CCl + Cl (hydrogen chloride) | chlorination of a saturated carbon | -99 | -96 |
| CC(=S)S(C)=O + ClCl (chlorine) → CC(=S)S(=O)CCl + Cl (hydrogen chloride) | chlorination of a saturated carbon | -103 | -100 |
| CC(=S)S(C)=O + C (methane) → CC (ethane) + CS(=O)C=S | exchange of groups with methane | 45 | 40 |
| C=C(O)CN(C)C + Cl (hydrogen chloride) → CN(C)CC(O)CCl | addition of hydrogen chloride to the C=C bond | -38 | 6 |
| C=C(O)CN(C)C + BrBr (bromine) → CN(C)CC(O)(Br)CBr | addition of bromine to the C=C bond | -111 | -64 |
| C=C(O)CN(C)C + ClCl (chlorine) → C=C(O)C(Cl)N(C)C + Cl (hydrogen chloride) | chlorination of a saturated carbon | -133 | -131 |
| C=C(O)CN(C)C + O (water) → CN(C)CC(C)(O)O | addition of water to the C=C bond | -69 | -21 |
| C#Cc1ccoc1Br + O[N+](=O)[O-] (nitric acid) → C#Cc1cc([N+](=O)[O-])oc1Br + O (water) | nitration of the aromatic ring with nitric acid | -97 | -92 |
| C#Cc1ccoc1Br + ClCl (chlorine) → C#Cc1cc(Cl)oc1Br + Cl (hydrogen chloride) | chlorination of the aromatic ring | -107 | -105 |
| C#Cc1ccoc1Br + [H][H] (hydrogen) → C=Cc1ccoc1Br | hydrogenation of the C#C bond to C=C | -178 | -141 |